**Electron affinities of radicals (calculated, gas phase, 298.15 K, from a machine-learned potential, ±0.02 eV)**

radical: anion; electron affinity (eV)
C=CC[C]1CC(=O)OC1=O: C=CC[C-]1CC(=O)OC1=O; 2.468
C=CCC1[CH]C(=O)OC1=O: C=CCC1[CH-]C(=O)OC1=O; 2.637
[O]C(=O)c1cc(=O)c2ccccc2o1: O=C([O-])c1cc(=O)c2ccccc2o1; 4.242